Calculated geometry (isolated molecules, Å, at the energy minimum):

21
C7H10N2O2
C 0.973 1.138 -1.794
H 0.329 -1.736 1.091
N 0.886 0.321 -0.611
H 2.748 0.901 0.091
H -2.643 -1.087 0.749
C -1.823 -1.783 0.909
H 0.505 0.620 -2.630
N -2.142 -3.014 3.197
C 1.766 0.663 0.494
C -0.490 -1.042 0.898
H -0.466 -0.298 1.696
C 0.286 2.476 -1.634
C -2.019 -2.476 2.181
H 1.881 -0.181 1.166
H 0.308 3.125 -2.527
H -1.861 -2.506 0.097
O -1.122 -0.434 -1.324
O -0.249 2.832 -0.615
H 2.021 1.313 -2.049
C -0.286 -0.358 -0.438
H 1.397 1.525 1.053
SMILES: CN(CC=O)C(=O)CCC#N

25
C8H14O2S
H -1.000 1.523 -2.126
H 0.896 3.663 0.849
C 2.090 -2.224 1.585
H -2.323 1.789 -0.037
C -1.779 0.863 -0.243
S 0.443 -0.209 -1.611
C -2.756 -0.143 -0.838
C 1.109 -0.637 -0.048
H -1.420 0.477 0.713
H 1.324 0.195 0.615
H 3.871 -2.212 0.814
H 1.523 -2.971 2.138
H -1.494 -1.569 -1.155
C 1.404 -1.892 0.299
H 2.168 -1.327 2.206
C 0.273 2.325 -0.642
H -3.703 -0.078 -0.306
H -2.952 0.108 -1.887
C 0.212 2.876 0.570
O 3.368 -2.810 1.371
H -0.518 2.570 1.306
H 1.186 -2.716 -0.371
H 1.029 2.663 -1.342
C -0.608 1.224 -1.149
O -2.344 -1.490 -0.711
SMILES: C=C[C@H](CCO)S/C=C/CO

23
C8H10O5
C 0.938 0.604 1.649
O 0.632 -0.533 2.425
O -0.023 0.037 -4.693
C 0.269 1.716 -1.866
H 0.471 2.632 -2.406
C 0.896 1.537 -0.695
C -0.695 -0.804 2.498
H 1.533 2.324 -0.312
C 0.009 -0.135 -3.506
C 0.711 0.361 0.171
O 0.694 -1.139 -2.953
C -0.940 -2.078 3.241
H 0.350 1.468 1.961
O -1.530 -0.086 2.016
H -1.436 1.350 -3.083
H 1.995 0.815 1.812
H -0.521 -2.904 2.668
H 0.597 -1.103 -1.982
H -1.215 0.173 -1.767
O 0.410 -0.747 -0.240
C -0.707 0.781 -2.514
H -2.006 -2.220 3.372
H -0.436 -2.050 4.204
SMILES: CC(=O)OCC(=O)/C=C\CC(=O)O

18
C7H7F3O
C 0.657 0.751 -0.666
H -0.100 1.128 0.016
C 0.295 -1.520 0.350
H -1.272 -0.183 0.994
C 0.971 -0.687 -0.441
F -0.918 2.782 -1.660
H -0.393 -1.826 4.785
C -0.548 -1.651 3.749
F 1.081 2.863 -2.433
C -0.038 2.128 -2.431
H -1.752 -1.852 0.801
H 0.652 -2.539 0.441
C -0.737 -1.445 2.578
H 1.557 1.358 -0.566
F -0.512 2.094 -3.662
H 1.829 -1.067 -0.980
C -0.941 -1.208 1.148
O 0.169 0.873 -2.022
SMILES: C#CC/C=C\COC(F)(F)F

37
C14H18ClFO2Si
H 1.490 0.571 -2.513
C 2.390 -1.450 0.058
H 2.279 -3.652 -2.520
H -0.320 -2.208 -0.409
Si -1.747 -0.380 0.481
C 2.478 -2.656 -0.629
H 2.764 -3.552 -0.097
O 1.972 0.923 0.007
H 1.646 -1.593 -3.737
C 1.206 3.494 -0.007
C -3.424 0.300 0.013
Cl 1.285 3.251 2.636
H 2.605 -1.384 1.113
H -1.316 2.210 1.966
O 0.547 3.877 -0.938
C -0.870 2.389 0.990
F 0.977 0.405 1.955
C -1.312 -1.811 -0.631
H -0.832 -1.404 2.545
H -1.414 3.154 0.445
H -0.491 1.291 -0.848
H -3.436 0.653 -1.019
H -1.322 -1.513 -1.680
C -0.558 1.064 0.219
C 0.866 1.140 0.799
C 0.636 2.635 1.113
C 2.020 -0.307 -0.639
H -2.035 -2.619 -0.505
H -4.193 -0.468 0.110
C 2.206 -2.712 -1.993
C 1.755 -0.344 -2.001
C -1.766 -0.919 2.266
H -2.582 -1.625 2.429
H -3.708 1.135 0.655
C 1.849 -1.555 -2.677
H 2.272 3.737 0.101
H -1.918 -0.076 2.942
SMILES: C[Si](C)(C)[C@H]1C[C@](Cl)(C=O)[C@]1(F)Oc1ccccc1